# Electron affinities of radicals (calculated, isolated molecules, 298.15 K, ±0.02 eV)

radical	anion	electron affinity (eV)
[CH2]C(=O)Oc1cc(S)no1	[CH2-]C(=O)Oc1cc(S)no1	2.737
CC(=O)Oc1cc([S])no1	CC(=O)Oc1cc([S-])no1	2.947
[CH2]C(=O)Oc1cnc(C(N)=O)nc1	[CH2-]C(=O)Oc1cnc(C(N)=O)nc1	2.788
CC(=O)Oc1cnc(C([NH])=O)nc1	CC(=O)Oc1cnc(C([NH-])=O)nc1	2.950